**Isomers of C10H17NO2, computed (gas phase, 298.15 K, ±1 kJ/mol)**

isomer: ΔH relative to the lowest isomer listed (kJ/mol)
C#C[C@H]1CC[C@@](O)(OCC)CNC1: 0.0
C#C[C@H]1CC[C@](O)(OCC)CNC1: 1.6